## Bonds broken and formed, computed (gas phase, 298.15 K, bond dissociation enthalpies in kJ/mol, ±2 kJ/mol)

CC(C)(C)C=COP(=O)(O)O + F (hydrogen fluoride) → CC(C)(C)F + C=COP(=O)(O)O; broken C-C in CC(C)(C)C=COP(=O)(O)O 422.5, F-H in F (hydrogen fluoride) 570.3; formed C-F in CC(C)(C)F 488.6, C-H in C=COP(=O)(O)O 479.7; ΔH 992.8 - 968.3 = 24.5 kJ/mol